Computed conformers (gas phase, atoms numbered as in the SMILES, hydrogens last, ±0.4 kJ/mol)

**O=CC[C@@H](O)CC(F)(F)F**

conformer: shape | ΔE (kJ/mol)
1: O1-C2-C3-C4 -5°; C2-C3-C4-O5 60°; C3-C4-O5-H15 -64°; C3-C4-C6-C7 67°; C4-C6-C7-F8 170°; hydrogen bond O5-H···O1 2.09 Å | 0.0
2: O1-C2-C3-C4 12°; C2-C3-C4-O5 -62°; C3-C4-O5-H15 60°; C3-C4-C6-C7 58°; C4-C6-C7-F8 -73°; hydrogen bond O5-H···O1 2.13 Å | 2.5
3: O1-C2-C3-C4 -7°; C2-C3-C4-O5 63°; C3-C4-O5-H15 -64°; C3-C4-C6-C7 -49°; C4-C6-C7-F8 -170°; hydrogen bond O5-H···O1 2.14 Å | 7.1
4: O1-C2-C3-C4 -4°; C2-C3-C4-O5 170°; C3-C4-O5-H15 69°; C3-C4-C6-C7 -52°; C4-C6-C7-F8 73° | 9.0
5: O1-C2-C3-C4 -98°; C2-C3-C4-O5 -62°; C3-C4-O5-H15 179°; C3-C4-C6-C7 166°; C4-C6-C7-F8 177° | 10.2

**N[C@@H](C[SiH3])C1CCC1**

1: H9-N1-C2-C3 -64°; N1-C2-C3-Si4 -51°; N1-C2-C5-C6 169° | 0.0
2: H9-N1-C2-C3 65°; N1-C2-C3-Si4 43°; N1-C2-C5-C6 69° | 1.7
3: H9-N1-C2-C3 58°; N1-C2-C3-Si4 -67°; N1-C2-C5-C6 64° | 6.4
4: H9-N1-C2-C3 -60°; N1-C2-C3-Si4 69°; N1-C2-C5-C6 171° | 7.1
5: H9-N1-C2-C3 -61°; N1-C2-C3-Si4 -168°; N1-C2-C5-C6 164° | 9.6

**C=CCC[C@@H](F)[SiH3]**

1: C1-C2-C3-C4 -117°; C2-C3-C4-C5 -178°; C3-C4-C5-F6 61° | 0.0
2: C1-C2-C3-C4 0°; C2-C3-C4-C5 180°; C3-C4-C5-F6 61° | 1.1
3: C1-C2-C3-C4 123°; C2-C3-C4-C5 -61°; C3-C4-C5-F6 175° | 1.4
4: C1-C2-C3-C4 110°; C2-C3-C4-C5 62°; C3-C4-C5-F6 58° | 1.7
5: C1-C2-C3-C4 11°; C2-C3-C4-C5 72°; C3-C4-C5-F6 63° | 3.0

**CC(=O)O[C@@H](Cc1ccco1)c1ccc(C)cc1**

1: C1-C2-O4-C5 176°; C2-O4-C5-C6 160°; O4-C5-C6-C7 180°; C5-C6-C7-C8 -112°; O4-C5-C12-C13 -45° | 0.0
2: C1-C2-O4-C5 180°; C2-O4-C5-C6 83°; O4-C5-C6-C7 178°; C5-C6-C7-C8 -111°; O4-C5-C12-C13 146° | 0.7
3: C1-C2-O4-C5 178°; C2-O4-C5-C6 156°; O4-C5-C6-C7 -62°; C5-C6-C7-C8 115°; O4-C5-C12-C13 132° | 1.0
4: C1-C2-O4-C5 -176°; C2-O4-C5-C6 76°; O4-C5-C6-C7 55°; C5-C6-C7-C8 94°; O4-C5-C12-C13 153° | 1.0
5: C1-C2-O4-C5 179°; C2-O4-C5-C6 82°; O4-C5-C6-C7 -179°; C5-C6-C7-C8 81°; O4-C5-C12-C13 144° | 1.9

**CS(=O)(=O)c1cc2cccc(C3CC3)c2[nH]1**

1: C1-S2-C5-C6 85°; C10-C11-C12-C13 40° | 0.0
2: C1-S2-C5-C6 85°; C10-C11-C12-C13 -109° | 0.6
3: C1-S2-C5-C6 -83°; C10-C11-C12-C13 -142° | 7.1

**C=C[C@@H](S)OC/C=C/CC(=O)O**

1: C1-C2-C3-S4 109°; C2-C3-S4-H17 54°; C2-C3-O5-C6 170°; C3-O5-C6-C7 -67°; O5-C6-C7-C8 121° | 0.0
2: C1-C2-C3-S4 113°; C2-C3-S4-H17 -79°; C2-C3-O5-C6 162°; C3-O5-C6-C7 -69°; O5-C6-C7-C8 105° | 1.1
3: C1-C2-C3-S4 110°; C2-C3-S4-H17 52°; C2-C3-O5-C6 168°; C3-O5-C6-C7 -175°; O5-C6-C7-C8 -126° | 2.7
4: C1-C2-C3-S4 -123°; C2-C3-S4-H17 53°; C2-C3-O5-C6 162°; C3-O5-C6-C7 -79°; O5-C6-C7-C8 -9° | 3.3
5: C1-C2-C3-S4 109°; C2-C3-S4-H17 54°; C2-C3-O5-C6 168°; C3-O5-C6-C7 177°; O5-C6-C7-C8 -2° | 3.4